## Calculated weakest bonds (gas phase, 298.15 K, ±2 kJ/mol)

molecule                              weakest bond  bond dissociation enthalpy (kJ/mol)
O=[N+]([O-])OCc1ccc([N+](=O)[O-])cc1  N-O           169.5
C#CCCC(C)O[N+](=O)[O-]                N-O           176.3
C#Cc1cccnc1C(=O)OO                    O-O           182.7
COOCC(C)=O                            O-O           159.6
O=C(CN[N+](=O)[O-])C[N+](=O)[O-]      N-N           203.0
CC(=O)C1CC(=O)N([N+](=O)[O-])C1       N-N           190.4
CN(C)CC=CO[N+](=O)[O-]                N-O           59.5
CSC1COC(OO)C1                         O-O           190.0
C#CC(C)OO                             O-O           195.7
O=[N+]([O-])OC1CC([N+](=O)[O-])CO1    N-O           163.3